Effects of one substituent (calculated, gas phase, 298.15 K, ±0.5 kcal/mol)

**Bond dissociation enthalpy**

substituent: molecule | product | bond dissociation enthalpy (kcal/mol)
cyclopropyl: CC(=O)Oc1ccc(C2CC2)cn1 | CC(=O)Oc1ccc(C2CC2)[c]n1 + [H] | 107.4
hydroxy: CC(=O)Oc1ccc(O)cn1 | CC(=O)Oc1ccc(O)[c]n1 + [H] | 107.5
vinyl: C=Cc1ccc(OC(C)=O)nc1 | C=Cc1[c]nc(OC(C)=O)cc1 + [H] | 107.7
amino: CC(=O)Oc1ccc(N)cn1 | CC(=O)Oc1ccc(N)[c]n1 + [H] | 107.7
mercapto: CC(=O)Oc1ccc(S)cn1 | CC(=O)Oc1ccc(S)[c]n1 + [H] | 108.1

substituent: molecule | product | bond dissociation enthalpy (kcal/mol)
methylsulfonyl: CC(C)(C)CCCCCS(C)(=O)=O | [CH2]C(C)(C)C + [CH2]CCCS(C)(=O)=O | 88.6
methoxy: COCCCCCC(C)(C)C | [CH2]CCCOC + [CH2]C(C)(C)C | 88.7
ethynyl: C#CCCCCCC(C)(C)C | C#CCCC[CH2] + [CH2]C(C)(C)C | 88.7
methylthio: CSCCCCCC(C)(C)C | [CH2]CCCSC + [CH2]C(C)(C)C | 88.7
acetamido: CC(=O)NCCCCCC(C)(C)C | [CH2]CCCNC(C)=O + [CH2]C(C)(C)C | 89.2

**Proton affinity**

substituent: molecule | product | proton affinity (kcal/mol)
formyl: O=Cc1cccnc1CO | O=Cc1ccc[nH+]c1CO | 223.9
acetyl: CC(=O)c1cccnc1CO | CC(=O)c1ccc[nH+]c1CO | 227.5
acetamido: CC(=O)Nc1cccnc1CO | CC(=O)Nc1ccc[nH+]c1CO | 228.5
hydroxymethyl: OCc1cccnc1CO | OCc1ccc[nH+]c1CO | 230.2
2-oxopropyl: CC(=O)Cc1cccnc1CO | CC(=O)Cc1ccc[nH+]c1CO | 232.3